Conformers (calculated, isolated molecules, atoms numbered as in the SMILES, hydrogens last, machine-learned potential, ±0.004 eV)

CC(=O)/N=C/C=C/c1ccc(C)cc1

conformer: shape | ΔE (eV)
1: C1-C2-N4-C5 143°; N4-C5-C6-C7 178°; C6-C7-C8-C9 -3° | 0.000
2: C1-C2-N4-C5 -144°; N4-C5-C6-C7 180°; C6-C7-C8-C9 177° | 0.001
3: C1-C2-N4-C5 141°; N4-C5-C6-C7 -2°; C6-C7-C8-C9 177° | 0.111
4: C1-C2-N4-C5 143°; N4-C5-C6-C7 3°; C6-C7-C8-C9 4° | 0.112

CC(=O)/N=C/C=C\c1ccc(C)cc1

1: C1-C2-N4-C5 139°; N4-C5-C6-C7 -173°; C6-C7-C8-C9 38° | 0.000
2: C1-C2-N4-C5 139°; N4-C5-C6-C7 -173°; C6-C7-C8-C9 -145° | 0.001
3: C1-C2-N4-C5 -139°; N4-C5-C6-C7 -173°; C6-C7-C8-C9 -143° | 0.021
4: C1-C2-N4-C5 140°; N4-C5-C6-C7 172°; C6-C7-C8-C9 -38° | 0.021
5: C1-C2-N4-C5 -139°; N4-C5-C6-C7 -172°; C6-C7-C8-C9 -143° | 0.022

CC(=O)/N=C\C=C\c1ccc(C)cc1

1: C1-C2-N4-C5 116°; N4-C5-C6-C7 -177°; C6-C7-C8-C9 -175° | 0.000
2: C1-C2-N4-C5 112°; N4-C5-C6-C7 -178°; C6-C7-C8-C9 2° | 0.000
3: C1-C2-N4-C5 -113°; N4-C5-C6-C7 177°; C6-C7-C8-C9 -3° | 0.002

CC(=O)N/C=C/C=N/Br

1: C1-C2-N4-C5 179°; C2-N4-C5-C6 180°; C5-C6-C7-N8 -180° | 0.000
2: C1-C2-N4-C5 0°; C2-N4-C5-C6 -180°; C5-C6-C7-N8 180° | 0.070
3: C1-C2-N4-C5 -178°; C2-N4-C5-C6 -1°; C5-C6-C7-N8 180° | 0.101
4: C1-C2-N4-C5 178°; C2-N4-C5-C6 -178°; C5-C6-C7-N8 10° | 0.151
5: C1-C2-N4-C5 0°; C2-N4-C5-C6 -180°; C5-C6-C7-N8 0° | 0.153